Computed bond lengths and angles (isolated molecules, atoms numbered as in the SMILES, hydrogens last)

NC[C@H](CO)c1ccc(Cl)cc1:

bond: length (Å)
N1-C2: 1.468
C2-C3: 1.530
C3-C4: 1.533
C4-O5: 1.410
C3-C6: 1.507
C6:C7: 1.397
C7:C8: 1.389
C8:C9: 1.388
C9-Cl10: 1.731
C9:C11: 1.387
C11:C12: 1.390
C12:C6: 1.394
N1-H13: 1.012
N1-H14: 1.011
C2-H15: 1.091
C2-H16: 1.095
C3-H17: 1.094
C4-H18: 1.090
C4-H19: 1.098
O5-H20: 0.968
C7-H21: 1.082
C8-H22: 1.080
C11-H23: 1.080
C12-H24: 1.082

angle: value (degrees)
N1-C2-C3: 111.1
C2-C3-C4: 112.1
C2-C3-C6: 110.2
C4-C3-C6: 110.8
C3-C4-O5: 113.1
C3-C6-C7: 121.1
C3-C6-C12: 120.8
C7-C6-C12: 118.2
C6-C7-C8: 121.2
C7-C8-C9: 119.2
C8-C9-Cl10: 119.5
C8-C9-C11: 120.9
Cl10-C9-C11: 119.6
C9-C11-C12: 119.1

CC#CCSSCC1CCC1:

bond: length (Å)
C1-C2: 1.459
C2#C3: 1.206
C3-C4: 1.455
C4-S5: 1.826
S5-S6: 2.029
S6-C7: 1.821
C7-C8: 1.506
C8-C9: 1.548
C9-C10: 1.545
C10-C11: 1.545
C11-C8: 1.543
C1-H12: 1.089
C1-H13: 1.088
C1-H14: 1.088
C4-H15: 1.091
C4-H16: 1.088
C7-H17: 1.089
C7-H18: 1.094
C8-H19: 1.091
C9-H20: 1.091
C9-H21: 1.088
C10-H22: 1.087
C10-H23: 1.089
C11-H24: 1.091
C11-H25: 1.087

angle: value (degrees)
C1-C2-C3: 179.0
C2-C3-C4: 178.9
C3-C4-S5: 113.7
C4-S5-S6: 102.9
S5-S6-C7: 104.0
S6-C7-C8: 113.6
C7-C8-C9: 118.0
C7-C8-C11: 119.1
C9-C8-C11: 88.3
C8-C9-C10: 88.0
C9-C10-C11: 88.3
C10-C11-C8: 88.1

C#CCS(=O)(=O)NCF:

bond: length (Å)
C1#C2: 1.204
C2-C3: 1.452
C3-S4: 1.791
S4=O5: 1.421
S4=O6: 1.425
S4-N7: 1.639
N7-C8: 1.418
C8-F9: 1.394
C1-H10: 1.062
C3-H11: 1.090
C3-H12: 1.088
N7-H13: 1.010
C8-H14: 1.085
C8-H15: 1.086

angle: value (degrees)
C1-C2-C3: 178.3
C2-C3-S4: 111.8
C3-S4-O5: 108.0
C3-S4-O6: 106.4
C3-S4-N7: 105.6
O5-S4-O6: 122.5
O5-S4-N7: 106.4
O6-S4-N7: 106.7
S4-N7-C8: 120.3
N7-C8-F9: 112.0